## Computed conformers (gas phase, atoms numbered as in the SMILES, hydrogens last, ±0.4 kJ/mol)

### N#C/C=C\OCO

conformer  shape                                                                                energy above the lowest (kJ/mol)
1          C3-C4-O5-C6 -4°; C4-O5-C6-O7 77°; O5-C6-O7-H12 -98°; hydrogen bond O7-H···N1 2.22 Å  0.0
2          C3-C4-O5-C6 -176°; C4-O5-C6-O7 66°; O5-C6-O7-H12 68°                                 3.7
3          C3-C4-O5-C6 6°; C4-O5-C6-O7 69°; O5-C6-O7-H12 68°                                    12.7
4          C3-C4-O5-C6 -1°; C4-O5-C6-O7 -177°; O5-C6-O7-H12 -72°                                13.7
5          C3-C4-O5-C6 -170°; C4-O5-C6-O7 82°; O5-C6-O7-H12 -79°                                14.9

### Cc1ccc(CSC(=O)Cc2cccs2)cc1

conformer  shape                                                                                      energy above the lowest (kJ/mol)
1          C4-C5-C6-S7 63°; C5-C6-S7-C8 68°; C6-S7-C8-O9 18°; S7-C8-C10-C11 82°; C8-C10-C11-C12 38°   0.0
2          C4-C5-C6-S7 64°; C5-C6-S7-C8 68°; C6-S7-C8-O9 18°; S7-C8-C10-C11 83°; C8-C10-C11-C12 43°   0.0
3          C4-C5-C6-S7 99°; C5-C6-S7-C8 177°; C6-S7-C8-O9 3°; S7-C8-C10-C11 100°; C8-C10-C11-C12 75°  4.3
4          C4-C5-C6-S7 -86°; C5-C6-S7-C8 175°; C6-S7-C8-O9 3°; S7-C8-C10-C11 94°; C8-C10-C11-C12 66°  4.4
5          C4-C5-C6-S7 79°; C5-C6-S7-C8 -178°; C6-S7-C8-O9 2°; S7-C8-C10-C11 93°; C8-C10-C11-C12 62°  4.7

### NC(=O)c1cc(CC(=O)O)n[nH]1

conformer  shape                                                                                                                        energy above the lowest (kJ/mol)
1          H13-N1-C2-O3 172°; N1-C2-C4-C5 -1°; C5-C6-C7-C8 43°; C6-C7-C8-O9 -20°; C7-C8-O10-H18 177°                                    0.0
2          H13-N1-C2-O3 -173°; N1-C2-C4-C5 3°; C5-C6-C7-C8 -131°; C6-C7-C8-O9 146°; C7-C8-O10-H18 7°; hydrogen bond O10-H···N11 1.88 Å  4.4
3          H13-N1-C2-O3 180°; N1-C2-C4-C5 -1°; C5-C6-C7-C8 61°; C6-C7-C8-O9 114°; C7-C8-O10-H18 179°                                    4.5

### CC(=O)C[C@@H](C#N)CS

conformer  shape                                                                    energy above the lowest (kJ/mol)
1          C1-C2-C4-C5 172°; C2-C4-C5-C6 168°; C4-C5-C8-S9 -59°; C5-C8-S9-H18 -65°  0.0
2          C1-C2-C4-C5 176°; C2-C4-C5-C6 166°; C4-C5-C8-S9 176°; C5-C8-S9-H18 66°   4.1
3          C1-C2-C4-C5 156°; C2-C4-C5-C6 149°; C4-C5-C8-S9 50°; C5-C8-S9-H18 59°    6.1
4          C1-C2-C4-C5 -163°; C2-C4-C5-C6 70°; C4-C5-C8-S9 -59°; C5-C8-S9-H18 -65°  6.3
5          C1-C2-C4-C5 179°; C2-C4-C5-C6 -63°; C4-C5-C8-S9 58°; C5-C8-S9-H18 68°    10.5

### CC(=O)CN(C=O)COc1ccccc1

conformer  shape                                                                                       energy above the lowest (kJ/mol)
1          C1-C2-C4-N5 172°; C2-C4-N5-C6 104°; C4-N5-C6-O7 -179°; C4-N5-C8-O9 -58°; N5-C8-O9-C10 -69°  0.0
2          C1-C2-C4-N5 -170°; C2-C4-N5-C6 84°; C4-N5-C6-O7 5°; C4-N5-C8-O9 -64°; N5-C8-O9-C10 -71°     0.1
3          C1-C2-C4-N5 -173°; C2-C4-N5-C6 103°; C4-N5-C6-O7 -1°; C4-N5-C8-O9 -75°; N5-C8-O9-C10 174°   1.0
4          C1-C2-C4-N5 -40°; C2-C4-N5-C6 92°; C4-N5-C6-O7 3°; C4-N5-C8-O9 68°; N5-C8-O9-C10 -167°      2.3

### O=C(N[C@@H]1C[C@@H]2CS[C@]2(C#C[N+](=O)[O-])O1)c1ncccn1

conformer  shape                                                    energy above the lowest (kJ/mol)
1          O1-C2-N3-C4 5°; C2-N3-C4-C5 -76°; O1-C2-C16-N17 -179°    0.0
2          O1-C2-N3-C4 10°; C2-N3-C4-C5 -142°; O1-C2-C16-N17 -176°  3.3
3          O1-C2-N3-C4 8°; C2-N3-C4-C5 -142°; O1-C2-C16-N17 3°      8.7
4          O1-C2-N3-C4 -10°; C2-N3-C4-C5 54°; O1-C2-C16-N17 -4°     13.2